**Vibrations (computed, isolated molecules, harmonic)**

O=C(C[N+](=O)[O-])Nc1cccc(CO)c1, C9H10N2O4:

Vibrational wavenumbers, cm⁻¹: 21, 36, 42, 58, 79, 101, 151, 203, 232, 258, 321, 334, 365, 417, 446, 452, 497, 541, 597, 617, 627, 693, 705, 711, 758, 803, 840, 895, 916, 928, 954, 985, 1002, 1004, 1013, 1029, 1070, 1120, 1186, 1191, 1211, 1216, 1270, 1278, 1328, 1336, 1349, 1379, 1408, 1419, 1461, 1468, 1511, 1530, 1593, 1619, 1647, 1665, 1760, 3028, 3091, 3106, 3174, 3179, 3200, 3206, 3257, 3561, 3835
Zero-point energy: 504.1 kJ/mol
Entropy at 298.15 K (vibrations below 60 cm^-1 counted as 60): 501.5 J/(mol K)
Rotational constants (GHz): 1.009, 0.315, 0.247

COCC(=O)/C=C(\O)C(C)C, C8H14O3:

Vibrational wavenumbers, cm⁻¹: 33, 57, 76, 102, 120, 142, 210, 219, 234, 258, 279, 289, 326, 347, 431, 503, 574, 606, 681, 743, 817, 852, 939, 947, 955, 959, 981, 1028, 1030, 1101, 1134, 1156, 1179, 1189, 1206, 1241, 1262, 1275, 1346, 1361, 1395, 1401, 1406, 1420, 1475, 1483, 1495, 1497, 1500, 1501, 1509, 1519, 1522, 1648, 1684, 2992, 3001, 3031, 3042, 3043, 3058, 3065, 3120, 3122, 3128, 3132, 3147, 3153, 3254
Zero-point energy: 561.8 kJ/mol
Entropy at 298.15 K (vibrations below 60 cm^-1 counted as 60): 468.5 J/(mol K)
Rotational constants (GHz): 2.072, 0.500, 0.443

C1C[C@@H]2CCCN(CCC[C@H]3CC[C@@H]4CCC[C@@H]4N3)C[C@@H]2C1, C20H36N2:

Vibrational wavenumbers, cm⁻¹: 23, 33, 39, 53, 71, 75, 112, 138, 161, 183, 203, 206, 217, 268, 282, 301, 312, 318, 348, 376, 384, 390, 407, 450, 455, 468, 477, 515, 526, 541, 582, 588, 622, 694, 718, 756, 772, 786, 806, 828, 845, 849, 867, 876, 882, 885, 902, 908, 918, 925, 927, 941, 945, 964, 969, 984, 1001, 1022, 1025, 1029, 1042, 1046, 1060, 1065, 1069, 1078, 1082, 1086, 1095, 1097, 1114, 1140, 1143, 1157, 1171, 1182, 1194, 1196, 1206, 1207, 1231, 1236, 1241, 1251, 1260, 1263, 1270, 1284, 1287, 1298, 1302, 1316, 1318, 1321, 1328, 1333, 1335, 1340, 1342, 1347, 1350, 1353, 1358, 1361, 1364, 1377, 1383, 1389, 1392, 1393, 1396, 1403, 1406, 1409, 1416, 1439, 1475, 1479, 1480, 1486, 1488, 1491, 1492, 1494, 1494, 1498, 1499, 1505, 1507, 1516, 1518, 1535, 2915, 2923, 2938, 2953, 2974, 3004, 3011, 3017, 3026, 3026, 3028, 3030, 3035, 3035, 3040, 3043, 3044, 3047, 3048, 3051, 3053, 3056, 3061, 3062, 3069, 3074, 3078, 3082, 3083, 3086, 3087, 3088, 3092, 3105, 3107, 3427
Zero-point energy: 1426.1 kJ/mol
Entropy at 298.15 K (vibrations below 60 cm^-1 counted as 60): 608.7 J/(mol K)
Rotational constants (GHz): 0.363, 0.220, 0.185

CS/C=C\C(=O)OCCl, C5H7ClO2S:

Vibrational wavenumbers, cm⁻¹: 30, 71, 81, 95, 118, 157, 226, 292, 324, 372, 437, 604, 670, 692, 748, 754, 797, 820, 844, 964, 979, 1003, 1029, 1090, 1190, 1279, 1300, 1357, 1375, 1397, 1481, 1483, 1491, 1614, 1789, 3054, 3125, 3149, 3154, 3162, 3207, 3218
Zero-point energy: 305.2 kJ/mol
Entropy at 298.15 K (vibrations below 60 cm^-1 counted as 60): 431.0 J/(mol K)
Rotational constants (GHz): 2.032, 0.612, 0.502

CC(C)(C)c1ccc(OC(F)(F)F)cc1, C11H13F3O:

Vibrational wavenumbers, cm⁻¹: 22, 49, 55, 68, 128, 197, 223, 255, 274, 281, 315, 336, 352, 362, 396, 423, 436, 455, 490, 514, 563, 582, 622, 660, 677, 710, 759, 824, 839, 860, 873, 938, 946, 956, 962, 968, 985, 1037, 1048, 1055, 1126, 1136, 1193, 1208, 1242, 1247, 1251, 1264, 1306, 1310, 1321, 1334, 1401, 1402, 1431, 1439, 1488, 1490, 1495, 1510, 1514, 1526, 1551, 1633, 1656, 3030, 3030, 3034, 3106, 3106, 3110, 3113, 3116, 3118, 3188, 3206, 3214, 3221
Zero-point energy: 583.5 kJ/mol
Entropy at 298.15 K (vibrations below 60 cm^-1 counted as 60): 494.9 J/(mol K)
Rotational constants (GHz): 1.673, 0.264, 0.255

CS/C(=C/CC#N)C1CC1, C8H11NS:

Vibrational wavenumbers, cm⁻¹: 26, 56, 69, 88, 156, 180, 201, 224, 295, 311, 353, 369, 461, 534, 594, 674, 737, 800, 827, 858, 878, 926, 938, 970, 977, 993, 1019, 1064, 1086, 1095, 1131, 1151, 1209, 1228, 1250, 1315, 1339, 1354, 1408, 1472, 1473, 1475, 1493, 1513, 1672, 2294, 3050, 3067, 3127, 3142, 3143, 3144, 3150, 3151, 3178, 3231, 3244
Zero-point energy: 449.6 kJ/mol
Entropy at 298.15 K (vibrations below 60 cm^-1 counted as 60): 445.9 J/(mol K)
Rotational constants (GHz): 1.836, 0.705, 0.575